# Computed bonds broken and formed (gas phase, 298.15 K, bond dissociation enthalpies in kJ/mol, ±2 kJ/mol)

C=CC1CCCC(F)C1 + O (water) → C=CC1CCCC(O)C1 + F (hydrogen fluoride): ΔH 7.3 kJ/mol
  broken: C-F in C=CC1CCCC(F)C1 482.1, O-H in O (water) 496.4
  formed: C-O in C=CC1CCCC(O)C1 400.9, F-H in F (hydrogen fluoride) 570.3

C=CC1CCCC(S)C1 + ClCl (chlorine) → C=CC1CCCC(S)(Cl)C1 + Cl (hydrogen chloride): ΔH -127.4 kJ/mol
  broken: C-H in C=CC1CCCC(S)C1 389.7, Cl-Cl in ClCl (chlorine) 242.0
  formed: C-Cl in C=CC1CCCC(S)(Cl)C1 328.0, H-Cl in Cl (hydrogen chloride) 431.1

CCC1CCCC(N)C1 + O (water) → NC1CCCC(CO)C1 + C (methane): ΔH 36.8 kJ/mol
  broken: C-C in CCC1CCCC(N)C1 373.1, O-H in O (water) 496.4
  formed: C-O in NC1CCCC(CO)C1 394.7, C-H in C (methane) 438.0

N#CC1CCCC(F)C1 + OO (hydrogen peroxide) → N#CC1CC(F)CCC1O + O (water): ΔH -276.2 kJ/mol
  broken: C-H in N#CC1CCCC(F)C1 420.1, O-O in OO (hydrogen peroxide) 209.5
  formed: C-O in N#CC1CC(F)CCC1O 409.4, H-O in O (water) 496.4